Electron affinities of radicals (calculated, isolated molecules, 298.15 K, ±0.02 eV)

radical           anion              electron affinity (eV)
COC1CC([NH])CO1   COC1CC([NH-])CO1   1.080
COC1C[C](C=O)CO1  COC1C[C-](C=O)CO1  1.892